# Calculated enthalpies of isomers (gas phase, 298.15 K)

## C10H13NO3 (±0.03 eV)

isomer	enthalpy above the lowest of these (eV)
O=C(O)[C@H](CCO)Nc1ccccc1	0.000
COc1ccc(CC(=O)NCO)cc1	0.323
CCN[C@H](Oc1ccccc1)C(=O)O	0.411
CC(C)COc1cccc([N+](=O)[O-])c1	3.168
CC(C)(C)c1ccc(O[N+](=O)[O-])cc1	4.075

## C12H13BrS (±0.01 eV)

isomer	enthalpy above the lowest of these (eV)
C=C[C@H](Cc1ccccc1)S/C=C\Br	0.000
C=C[C@H](Cc1ccccc1)S/C=C/Br	0.049